Enthalpies of homolysis of C#Cc1cc(SC)on1 (calculated, gas phase, 298.15 K, ±0.02 eV):

bond  radicals formed           enthalpy of homolysis (eV)
C-C   [C]#C + CSc1c[c]no1       6.121
C-H   [C]#Cc1cc(SC)on1 + [H]    5.815
C-H   C#Cc1[c]c(SC)on1 + [H]    5.318
C-H   C#Cc1cc(S[CH2])on1 + [H]  4.150
C-S   C#Cc1c[c]on1 + C[S]       4.016
C-S   C#Cc1cc([S])on1 + [CH3]   2.880